## Geometry, computed (gas phase, Å, at the energy minimum)

### COC#C[C@H]1N[C@H]2[C@](N(C)C)([C@]2(F)NO)[C@@](O)(C(F)(F)F)[C@H]1NN, C12H19F4N5O3

43
COC#C[C@H]1N[C@H]2[C@](N(C)C)([C@]2(F)NO)[C@@](O)(C(F)(F)F)[C@H]1NN
F 0.25 -1.93 -0.60
C -0.42 -0.63 -3.39
N 1.92 2.72 -2.00
H -0.73 -1.74 -6.35
H 0.15 -3.18 1.64
H 0.69 -1.76 4.24
O -2.70 1.36 3.38
H 1.22 -0.17 3.65
H 0.99 3.01 -2.29
C 0.99 -1.20 3.35
C -0.54 0.08 -2.42
H 2.24 3.38 -1.30
N -1.29 1.06 3.35
C -0.92 -0.98 -5.60
H -0.81 2.00 -1.74
H 2.77 0.88 0.49
H -1.98 -0.85 -5.44
O -0.30 -1.45 -4.39
F 2.17 -1.19 -1.26
C 1.05 0.07 0.46
O 2.21 0.46 1.16
C -1.50 0.24 0.94
F 1.99 -2.12 0.65
C 1.36 -1.31 -0.20
C 0.74 1.18 -0.57
H -1.23 0.10 3.65
H 0.65 2.06 0.05
H -0.99 -2.98 2.97
H -2.30 -0.40 1.29
H 1.95 0.76 -2.16
N -1.73 0.77 -0.38
H -2.29 1.60 -0.30
N -0.10 -1.20 2.40
H -1.42 -2.43 1.34
F -0.52 2.36 1.65
C -0.61 1.02 -1.30
C -0.11 -0.13 1.45
C -0.86 1.08 2.00
C -0.60 -2.51 2.06
H 1.91 -1.64 2.96
N 1.90 1.43 -1.41
H -2.72 2.19 3.87
H -0.47 -0.03 -5.90

Rotational constants (GHz): 0.355, 0.190, 0.175

### COC#C[C@H]1N[C@H]2[C@](N(C)C)([C@@]2(F)NO)[C@](O)(C(F)(F)F)[C@@H]1NN, C12H19F4N5O3

43
COC#C[C@H]1N[C@H]2[C@](N(C)C)([C@@]2(F)NO)[C@](O)(C(F)(F)F)[C@@H]1NN
H 2.55 0.36 -1.26
C 0.54 -0.35 1.30
H 1.16 6.12 -0.27
N -1.97 0.07 1.09
H -2.05 0.82 -0.67
C -3.04 -0.78 1.60
H -2.73 1.76 2.01
C 1.20 1.80 -0.60
C -1.78 1.25 1.92
H 0.47 0.27 2.18
C -0.14 -1.67 1.41
H -4.00 -0.30 1.41
H -1.44 1.00 2.94
C -0.76 -0.53 -0.99
H 1.27 -2.30 -1.07
F -1.32 -2.88 -1.19
N 2.43 -1.64 -2.60
H 2.33 -2.51 1.23
H -1.06 1.92 1.46
C 0.64 -0.45 -1.62
N 1.76 -0.29 0.54
H 2.46 -2.37 -3.30
C 0.92 2.96 -0.42
N 0.52 -2.76 0.82
C -0.79 -0.58 0.57
H 0.51 0.07 -2.56
O -1.39 0.67 -1.37
F -1.54 -1.64 -2.94
C 1.59 5.15 -0.46
C 1.59 0.39 -0.75
H -2.94 -0.97 2.67
N 1.18 -1.77 -1.92
F -2.92 -1.46 -1.31
O 1.66 -3.09 1.62
H 2.45 0.22 1.09
F -0.74 -1.92 2.61
H 2.42 4.96 0.22
O 0.54 4.19 -0.23
C -1.62 -1.65 -1.62
H -3.03 -1.74 1.08
H -0.06 -3.59 0.83
H 3.20 -1.81 -1.97
H 1.93 5.07 -1.49

Rotational constants (GHz): 0.298, 0.206, 0.195

### COC#C[C@H]1N[C@@H]2[C@](N(C)C)([C@@](O)(C(F)(F)F)[C@@H]1NN)[C@@]2(F)NO, C12H19F4N5O3

43
COC#C[C@H]1N[C@@H]2[C@](N(C)C)([C@@](O)(C(F)(F)F)[C@@H]1NN)[C@@]2(F)NO
C -0.77 1.02 0.40
C 1.31 1.84 5.73
H -2.08 2.57 0.27
C -0.58 0.47 -1.04
O -0.57 -4.34 0.12
N 0.70 -1.49 -2.18
H -0.20 -3.45 -1.58
C -0.79 -2.09 -0.31
H 0.07 4.02 0.40
H -0.92 -2.10 -3.37
F -2.97 0.27 -1.07
N -0.27 3.31 -0.24
F -1.99 0.04 -2.96
H 1.38 0.94 0.66
H 1.03 0.80 5.89
O 0.43 2.44 4.77
H -0.81 3.77 -0.96
C 0.48 0.65 1.23
C 0.49 1.33 2.52
H 2.13 -0.07 -2.86
F -1.90 -1.74 0.39
F -2.12 1.98 -2.06
N -1.11 2.43 0.52
O 0.40 1.20 -1.74
C 2.07 -1.01 -2.31
C 0.07 -1.66 -3.48
H 1.34 -2.22 0.08
N 0.54 -0.79 1.44
C -1.92 0.67 -1.79
C 0.50 -1.56 0.24
H -1.39 -4.82 0.25
H 2.66 -1.77 -2.82
H -0.20 -1.06 2.07
H 0.43 2.09 -1.34
C -0.07 -1.00 -1.08
H 1.19 2.41 6.64
H 2.49 -0.84 -1.32
N -0.92 -3.37 -0.88
H -0.01 -0.73 -4.05
H 0.69 -2.35 -4.06
H -1.60 0.49 0.87
C 0.46 1.85 3.61
H 2.34 1.90 5.38

Rotational constants (GHz): 0.329, 0.184, 0.150

### COC#COc1onc(C#N)c1C#CNN, C9H6N4O3

22
COC#COc1onc(C#N)c1C#CNN
N 0.29 -0.33 -3.40
N 2.15 4.13 -0.83
C -0.58 -0.87 2.28
C -0.20 0.41 -1.21
H -1.49 0.30 -2.71
C -1.74 -2.99 -0.01
H 0.96 0.43 -3.39
C 0.79 1.36 1.02
C 1.56 2.56 1.14
N -0.66 -0.14 -2.35
N 1.97 2.80 2.36
H -1.35 -2.29 -0.75
C 1.90 3.45 0.07
O 1.47 1.75 3.12
H 0.79 -1.19 -3.19
O 0.29 -0.12 2.96
O -2.28 -2.26 1.10
C 0.80 0.93 2.32
H -0.95 -3.65 0.34
H -2.56 -3.56 -0.42
C -1.40 -1.54 1.73
C 0.24 0.81 -0.15

Rotational constants (GHz): 0.622, 0.398, 0.249

### COC#Cc1c[nH]c(C(F)F)c1Cl, C8H6ClF2NO

19
COC#Cc1c[nH]c(C(F)F)c1Cl
C -0.47 -0.23 -0.12
H 1.32 1.76 -3.99
N -0.87 -2.07 1.06
F 1.02 -2.57 3.35
Cl 0.82 1.32 1.81
C 0.09 -1.57 3.31
H 1.72 2.94 -2.71
H -1.20 -2.98 1.32
C -1.02 -1.49 -0.16
C 1.01 2.68 -3.49
H 0.92 3.49 -4.21
C -0.41 0.72 -1.17
C 0.02 -0.06 1.21
O -0.30 2.50 -2.93
C -0.35 1.58 -2.01
H 0.47 -0.72 3.87
F -1.01 -2.07 3.94
H -1.51 -2.00 -0.97
C -0.23 -1.21 1.91

Rotational constants (GHz): 1.597, 0.308, 0.276